## Conformers, calculated (gas phase, atoms numbered as in the SMILES, hydrogens last, machine-learned potential, ±0.4 kJ/mol)

### Nc1cccc(S(=O)(=O)NCO)c1

conformer: shape | relative energy (kJ/mol)
1: H14-N1-C2-C3 -159°; C5-C6-S7-O8 141°; C6-S7-N10-C11 87°; S7-N10-C11-O12 73°; N10-C11-O12-H22 -62°; hydrogen bond O12-H···O9 2.15 Å | 0.0
2: H14-N1-C2-C3 -25°; C5-C6-S7-O8 38°; C6-S7-N10-C11 -89°; S7-N10-C11-O12 -73°; N10-C11-O12-H22 63°; hydrogen bond O12-H···O9 2.15 Å | 0.1
3: H14-N1-C2-C3 27°; C5-C6-S7-O8 -35°; C6-S7-N10-C11 180°; S7-N10-C11-O12 -76°; N10-C11-O12-H22 60°; hydrogen bond O12-H···O9 2.30 Å | 13.0
4: H14-N1-C2-C3 26°; C5-C6-S7-O8 64°; C6-S7-N10-C11 123°; S7-N10-C11-O12 -74°; N10-C11-O12-H22 75°; hydrogen bond O12-H···O8 2.25 Å | 14.5

### COC(=O)c1ccc2ccc(OC)cc2n1

1: C1-O2-C3-O4 0°; O2-C3-C5-C6 -180°; C10-C11-O12-C13 180° | 0.0
2: C1-O2-C3-O4 1°; O2-C3-C5-C6 1°; C10-C11-O12-C13 179° | 5.5
3: C1-O2-C3-O4 0°; O2-C3-C5-C6 -180°; C10-C11-O12-C13 0° | 10.0

### CC(=O)[C@@H](C#N)CB(O)O

1: C1-C2-C4-C5 43°; C2-C4-C7-B8 60°; C4-C7-B8-O9 -146°; C7-B8-O9-H17 9°; C7-B8-O10-H18 179° | 0.0
2: C1-C2-C4-C5 41°; C2-C4-C7-B8 166°; C4-C7-B8-O9 -25°; C7-B8-O9-H17 -179°; C7-B8-O10-H18 -3° | 7.4
3: C1-C2-C4-C5 -25°; C2-C4-C7-B8 169°; C4-C7-B8-O9 -22°; C7-B8-O9-H17 -179°; C7-B8-O10-H18 -4° | 11.0
4: C1-C2-C4-C5 23°; C2-C4-C7-B8 -62°; C4-C7-B8-O9 -176°; C7-B8-O9-H17 -179°; C7-B8-O10-H18 -180° | 15.3

### C=CC/C=C(/CC=C)C1CC1

1: C1-C2-C3-C4 10°; C2-C3-C4-C5 -110°; C4-C5-C6-C7 114°; C5-C6-C7-C8 115°; C4-C5-C9-C10 117° | 0.0
2: C1-C2-C3-C4 117°; C2-C3-C4-C5 115°; C4-C5-C6-C7 -113°; C5-C6-C7-C8 -115°; C4-C5-C9-C10 -122° | 2.4
3: C1-C2-C3-C4 126°; C2-C3-C4-C5 -115°; C4-C5-C6-C7 115°; C5-C6-C7-C8 115°; C4-C5-C9-C10 50° | 2.6
4: C1-C2-C3-C4 116°; C2-C3-C4-C5 119°; C4-C5-C6-C7 113°; C5-C6-C7-C8 115°; C4-C5-C9-C10 52° | 3.2
5: C1-C2-C3-C4 -9°; C2-C3-C4-C5 113°; C4-C5-C6-C7 115°; C5-C6-C7-C8 115°; C4-C5-C9-C10 128° | 4.0

### C=CC/C=C(\CC=C)C1CC1

1: C1-C2-C3-C4 -9°; C2-C3-C4-C5 103°; C4-C5-C6-C7 103°; C5-C6-C7-C8 113°; C4-C5-C9-C10 24° | 0.0
2: C1-C2-C3-C4 9°; C2-C3-C4-C5 -107°; C4-C5-C6-C7 83°; C5-C6-C7-C8 117°; C4-C5-C9-C10 -96° | 0.9
3: C1-C2-C3-C4 116°; C2-C3-C4-C5 118°; C4-C5-C6-C7 104°; C5-C6-C7-C8 115°; C4-C5-C9-C10 28° | 0.9
4: C1-C2-C3-C4 116°; C2-C3-C4-C5 109°; C4-C5-C6-C7 -86°; C5-C6-C7-C8 121°; C4-C5-C9-C10 93° | 1.4
5: C1-C2-C3-C4 -124°; C2-C3-C4-C5 105°; C4-C5-C6-C7 93°; C5-C6-C7-C8 -10°; C4-C5-C9-C10 97° | 1.6

### COC(CC(N)=O)OC

1: C1-O2-C3-C4 -172°; O2-C3-C4-C5 75°; C3-C4-C5-N6 -46°; C4-C5-N6-H16 -177°; O2-C3-O8-C9 65°; hydrogen bond N6-H···O2 2.09 Å | 0.0
2: C1-O2-C3-C4 -171°; O2-C3-C4-C5 175°; C3-C4-C5-N6 24°; C4-C5-N6-H16 178°; O2-C3-O8-C9 60°; hydrogen bond N6-H···O8 2.03 Å | 0.6
3: C1-O2-C3-C4 67°; O2-C3-C4-C5 44°; C3-C4-C5-N6 61°; C4-C5-N6-H16 -20°; O2-C3-O8-C9 64°; hydrogen bond N6-H···O8 2.14 Å | 1.7
4: C1-O2-C3-C4 171°; O2-C3-C4-C5 53°; C3-C4-C5-N6 46°; C4-C5-N6-H16 -172°; O2-C3-O8-C9 158°; hydrogen bond N6-H···O8 2.06 Å | 5.8